## Pyramid cut from potassium bromide, K11Br11, heated, 1.5 ps at each temperature, calculated

temperature (K): 300, 700, 1100, 1600, 2200
bonds left from before heating: 100%, 95%, 88%, 83%, 67%
pieces: 1, 1, 1, 1, 1
outcome: holds its shape, holds its shape, bends but holds, rearranges, loses its order

Relaxed (Å):
K (-3.11, -3.02, -0.13); Br (-3.17, -3.54, 2.90); Br (-3.26, 0.08, 0.15); K (-3.14, -0.40, 3.27); K (-3.07, 3.23, 0.57); Br (-2.38, 2.75, 3.67); Br (-2.39, 6.26, 0.79); Br (0.00, -3.16, -0.31); K (0.00, -3.79, 2.87); K (-0.01, 0.04, 0.39); Br (0.00, -0.74, 3.66); K (-0.00, 1.83, 5.36); Br (-0.01, 3.10, -0.43); K (-0.01, 4.87, 2.46); K (-0.01, 6.22, -1.14); K (3.11, -3.00, -0.14); Br (3.17, -3.52, 2.89); Br (3.25, 0.09, 0.15); K (3.14, -0.39, 3.27); K (3.06, 3.25, 0.57); Br (2.37, 2.75, 3.67); Br (2.36, 6.27, 0.79)